Enthalpies of isomers (calculated, gas phase, 298.15 K)

C15H17Cl (±0.3 kcal/mol):

| isomer | ΔH relative to the lowest isomer listed (kcal/mol) |
| --- | --- |
| CC(C)[C@H]1C=C[C@@H](c2ccc(Cl)cc2)C=C1 | 0.0 |
| CC(C)[C@H]1C=C[C@H](c2ccc(Cl)cc2)C=C1 | 0.2 |

C8H16OSSi (±0.2 kcal/mol):

| isomer | ΔH relative to the lowest isomer listed (kcal/mol) |
| --- | --- |
| C=C(S)CO/C=C/[Si](C)(C)C | 0.0 |
| C=C(S)CO/C=C\[Si](C)(C)C | 0.7 |

C10H12NO2PS (±0.2 kcal/mol):

| isomer | ΔH relative to the lowest isomer listed (kcal/mol) |
| --- | --- |
| CP(C)[C@@H]1C(=O)NC(=O)[C@H]1c1cccs1 | 0.0 |
| CP(C)[C@@H]1C(=O)NC(=O)[C@@H]1c1cccs1 | 1.2 |

C11H17N5O (±0.7 kcal/mol):

| isomer | ΔH relative to the lowest isomer listed (kcal/mol) |
| --- | --- |
| C=Cc1ncnc(N(N)C(C)(C)CC(C)=O)n1 | 0.0 |
| N[C@@H]1C[C@@H]2CC[C@@H](/C=N/c3ncon3)C[C@H]2N1 | 13.6 |
| CC(C)(C)c1ncnc(/N=N/[C@@H]2CCCO2)n1 | 11.0 |
| c1[nH]nnc1/N=N/[C@@]12CCCC[C@@H]1CCCO2 | 29.5 |
| C(=C/c1ncn[nH]1)/N=N/[C@@H]1CCCCCOC1 | 31.3 |

C15H29N3O (±0.8 kcal/mol):

| isomer | ΔH relative to the lowest isomer listed (kcal/mol) |
| --- | --- |
| CC(C)(C[C@@H]1CCNN[C@@H]2NCCC[C@@H]12)[C@H]1CCO1 | 42.2 |
| CC(=O)N/C(=C/N(C)C)[C@@H]1NCCC[C@H]1C(C)(C)C | 0.0 |

C8H12O2 (±0.2 kcal/mol):

| isomer | ΔH relative to the lowest isomer listed (kcal/mol) |
| --- | --- |
| C=CC/C=C\[C@@H](O)[C@H]1CO1 | 1.4 |
| C=CC/C=C\[C@@H](O)[C@@H]1CO1 | 0.9 |
| C=CC/C=C/[C@@H](O)[C@@H]1CO1 | 0.0 |
| C=CC/C=C/[C@@H](O)[C@H]1CO1 | 0.5 |

C7H11NO2 (±0.5 kcal/mol):

| isomer | ΔH relative to the lowest isomer listed (kcal/mol) |
| --- | --- |
| O=C1C[C@@H](O)CN1C1CC1 | 24.5 |
| C=CCCOCOCC#N | 51.6 |
| CC(=O)OC(C)(C)CC#N | 0.0 |

C8H11NO3 (±0.2 kcal/mol):

| isomer | ΔH relative to the lowest isomer listed (kcal/mol) |
| --- | --- |
| C=C/C=C(/CO)C(=O)NC(C)=O | 0.0 |
| C=C/C=C(\CO)C(=O)NC(C)=O | 0.2 |